## Calculated geometry and vibrations (isolated molecules, Å, at the energy minimum)

### FC(F)(F)C[C@]12CNCC[C@H]1N2, C7H11F3N2

Harmonic vibrations (cm^-1): 24, 73, 109, 165, 227, 271, 302, 352, 379, 393, 443, 454, 526, 542, 563, 644, 678, 729, 804, 826, 857, 871, 912, 938, 962, 996, 1030, 1055, 1087, 1107, 1135, 1167, 1173, 1182, 1212, 1242, 1270, 1289, 1292, 1314, 1336, 1353, 1371, 1396, 1408, 1437, 1474, 1477, 1486, 1493, 1507, 1516, 2958, 2993, 3042, 3061, 3068, 3090, 3098, 3129, 3149, 3467, 3555
Zero-point energy: 493 kJ/mol
Entropy at 298.15 K (vibrations below 60 cm^-1 counted as 60): 421.8 J/(mol K)
Rotational constants (GHz): 1.773, 0.606, 0.583

23
FC(F)(F)C[C@]12CNCC[C@H]1N2 C7H11F3N2
F 0.4501 0.1540 3.9209
C 0.0533 -0.1400 2.6763
F 0.6393 -1.2956 2.3380
F -1.2666 -0.3773 2.7383
C 0.3985 0.9768 1.7271
C 0.1960 0.6639 0.2660
C -1.2301 0.5263 -0.2187
N -1.2326 0.2021 -1.6387
C -0.5899 -1.0909 -1.8537
C 0.9133 -0.9457 -1.6542
C 1.2573 -0.0621 -0.4731
N 1.1194 1.4028 -0.6023
H -0.1893 1.8465 2.0241
H 1.4485 1.2170 1.8836
H -1.7516 1.4740 -0.0671
H -1.7396 -0.2393 0.3791
H -2.1830 0.1843 -1.9788
H -0.9778 -1.8452 -1.1544
H -0.8044 -1.4312 -2.8652
H 1.3554 -1.9311 -1.5058
H 1.3680 -0.5214 -2.5517
H 2.1395 -0.3501 0.0846
H 0.6263 1.5821 -1.4742

### CSc1cccc(/C=C/CF)c1, C10H11FS

Harmonic vibrations (cm^-1): 17, 42, 81, 91, 125, 171, 204, 243, 254, 281, 338, 399, 427, 443, 498, 578, 630, 695, 709, 754, 784, 835, 888, 895, 907, 976, 986, 987, 995, 1002, 1013, 1038, 1112, 1132, 1144, 1196, 1239, 1260, 1305, 1318, 1348, 1349, 1362, 1408, 1448, 1477, 1495, 1515, 1522, 1617, 1639, 1712, 3046, 3054, 3110, 3137, 3140, 3149, 3164, 3175, 3186, 3205, 3218
Zero-point energy: 481 kJ/mol
Entropy at 298.15 K (vibrations below 60 cm^-1 counted as 60): 462.7 J/(mol K)
Rotational constants (GHz): 2.391, 0.291, 0.264

23
CSc1cccc(/C=C/CF)c1 C10H11FS
C 1.2202 4.4113 -0.0014
S 0.4049 3.2370 -1.0862
C 0.4187 1.7587 -0.1358
C 0.9593 1.6448 1.1411
C 0.9171 0.4146 1.7983
C 0.3470 -0.6956 1.2021
C -0.2021 -0.5947 -0.0836
C -0.8257 -1.7279 -0.7765
C -0.9378 -2.9795 -0.3201
C -1.5601 -4.0674 -1.1193
F -2.6339 -4.6160 -0.4211
C -0.1590 0.6343 -0.7351
H 0.6536 4.5642 0.9140
H 2.2355 4.0970 0.2292
H 1.2565 5.3450 -0.5571
H 1.4101 2.4933 1.6324
H 1.3377 0.3335 2.7910
H 0.3270 -1.6363 1.7328
H -1.2259 -1.5044 -1.7608
H -0.5655 -3.2586 0.6578
H -0.8592 -4.8821 -1.3024
H -1.9363 -3.6934 -2.0705
H -0.5821 0.7223 -1.7288

### CSc1cccc(/C=C\CF)c1, C10H11FS

Harmonic vibrations (cm^-1): 38, 59, 74, 121, 132, 182, 230, 247, 274, 328, 372, 421, 433, 466, 493, 603, 666, 690, 711, 750, 764, 812, 892, 912, 927, 971, 972, 991, 993, 1001, 1010, 1023, 1100, 1108, 1133, 1189, 1223, 1257, 1286, 1308, 1350, 1366, 1399, 1449, 1452, 1477, 1491, 1513, 1524, 1615, 1636, 1688, 3048, 3074, 3128, 3140, 3150, 3150, 3177, 3182, 3185, 3202, 3226
Zero-point energy: 483 kJ/mol
Entropy at 298.15 K (vibrations below 60 cm^-1 counted as 60): 454.4 J/(mol K)
Rotational constants (GHz): 0.985, 0.668, 0.413

23
CSc1cccc(/C=C\CF)c1 C10H11FS
C 1.1173 -2.7212 1.2123
S 1.0255 -2.8692 -0.5753
C 0.2203 -1.3792 -1.0448
C -0.0273 -1.1988 -2.4100
C -0.6740 -0.0547 -2.8518
C -1.0730 0.9247 -1.9487
C -0.8082 0.7693 -0.5876
C -1.2262 1.8190 0.3540
C -0.5673 2.2308 1.4471
C 0.7772 1.7424 1.8689
F 0.6621 0.6842 2.7820
C -0.1759 -0.3973 -0.1406
H 1.6224 -3.6221 1.5515
H 0.1257 -2.6801 1.6569
H 1.6967 -1.8515 1.5130
H 0.2772 -1.9603 -3.1155
H -0.8708 0.0728 -3.9069
H -1.5780 1.8150 -2.2983
H -2.1624 2.3120 0.1166
H -1.0212 2.9982 2.0604
H 1.3519 1.3737 1.0218
H 1.3352 2.5269 2.3757
H -0.0271 -0.5345 0.9191

### N#CC(C#N)CCC(=O)O, C6H6N2O2

Harmonic vibrations (cm^-1): 39, 47, 99, 134, 154, 205, 262, 311, 362, 445, 511, 543, 560, 578, 634, 666, 776, 838, 936, 990, 1012, 1084, 1110, 1168, 1212, 1250, 1316, 1335, 1358, 1398, 1442, 1468, 1489, 1808, 2301, 2305, 3062, 3074, 3083, 3110, 3132, 3769
Zero-point energy: 307 kJ/mol
Entropy at 298.15 K (vibrations below 60 cm^-1 counted as 60): 416.8 J/(mol K)
Rotational constants (GHz): 2.264, 0.789, 0.671

16
N#CC(C#N)CCC(=O)O C6H6N2O2
N -0.4685 -2.7084 2.6882
C -0.5303 -1.7875 1.9937
C -0.5610 -0.6426 1.0766
C -0.8714 0.5942 1.8057
N -1.0792 1.6044 2.3268
C 0.7840 -0.5188 0.3315
C 0.8305 0.6643 -0.6199
C -0.1304 0.5306 -1.7693
O -0.9289 -0.3611 -1.9104
O -0.0004 1.5404 -2.6426
H -1.3523 -0.8122 0.3451
H 0.9362 -1.4486 -0.2137
H 1.5810 -0.4251 1.0670
H 0.6114 1.6020 -0.1055
H 1.8322 0.7751 -1.0343
H -0.6530 1.3934 -3.3391